## Conformers (computed, isolated molecules, atoms numbered as in the SMILES, hydrogens last, machine-learned potential, ±0.1 kcal/mol)

### CN(C)CN(C)/C=C/Cc1ccccc1

conformer: shape | ΔE (kcal/mol)
1: C1-N2-C4-N5 66°; N2-C4-N5-C6 59°; C4-N5-C7-C8 157°; C7-C8-C9-C10 121°; C8-C9-C10-C11 132° | 0.00
2: C1-N2-C4-N5 171°; N2-C4-N5-C6 -58°; C4-N5-C7-C8 -156°; C7-C8-C9-C10 117°; C8-C9-C10-C11 120° | 0.19
3: C1-N2-C4-N5 -67°; N2-C4-N5-C6 161°; C4-N5-C7-C8 -148°; C7-C8-C9-C10 114°; C8-C9-C10-C11 118° | 1.07
4: C1-N2-C4-N5 -68°; N2-C4-N5-C6 159°; C4-N5-C7-C8 -147°; C7-C8-C9-C10 -119°; C8-C9-C10-C11 65° | 1.12
5: C1-N2-C4-N5 63°; N2-C4-N5-C6 81°; C4-N5-C7-C8 166°; C7-C8-C9-C10 -114°; C8-C9-C10-C11 -131° | 1.26

### CSCNC(=O)NC[N+](=O)[O-]

1: C1-S2-C3-N4 68°; S2-C3-N4-C5 -101°; C3-N4-C5-O6 -14°; N4-C5-N7-C8 -168°; C5-N7-C8-N9 72° | 0.00
2: C1-S2-C3-N4 48°; S2-C3-N4-C5 64°; C3-N4-C5-O6 173°; N4-C5-N7-C8 -166°; C5-N7-C8-N9 72° | 0.60
3: C1-S2-C3-N4 -66°; S2-C3-N4-C5 101°; C3-N4-C5-O6 9°; N4-C5-N7-C8 -168°; C5-N7-C8-N9 76° | 0.66
4: C1-S2-C3-N4 56°; S2-C3-N4-C5 82°; C3-N4-C5-O6 147°; N4-C5-N7-C8 162°; C5-N7-C8-N9 -83° | 1.84

### O=C(CO[C@@H]1CCCSC1)c1cnns1

1: O1-C2-C3-O4 148°; C2-C3-O4-C5 -92°; C3-O4-C5-C6 -174°; O1-C2-C11-C12 175°; O4 on C5 equatorial | 0.00
2: O1-C2-C3-O4 -6°; C2-C3-O4-C5 77°; C3-O4-C5-C6 -149°; O1-C2-C11-C12 179°; O4 on C5 equatorial | 0.64
3: O1-C2-C3-O4 146°; C2-C3-O4-C5 -179°; C3-O4-C5-C6 -78°; O1-C2-C11-C12 179°; O4 on C5 equatorial | 1.04
4: O1-C2-C3-O4 -3°; C2-C3-O4-C5 100°; C3-O4-C5-C6 -67°; O1-C2-C11-C12 178°; O4 on C5 equatorial | 2.11
5: O1-C2-C3-O4 -146°; C2-C3-O4-C5 89°; C3-O4-C5-C6 74°; O1-C2-C11-C12 -176°; O4 on C5 equatorial | 2.17

### CC#C/C=C(/C)B(O)O

1: C4-C5-B7-O8 -179°; C5-B7-O8-H17 -180°; C5-B7-O9-H18 0° | 0.00
2: C4-C5-B7-O8 -179°; C5-B7-O8-H17 0°; C5-B7-O9-H18 0° | 2.81
3: C4-C5-B7-O8 -179°; C5-B7-O8-H17 0°; C5-B7-O9-H18 180° | 5.72

18
CC#C/C=C(/C)B(O)O conformer 1, 0.00 kcal/mol
C 0.185 -0.866 -3.567
C 0.176 -0.149 -2.296
C 0.163 0.455 -1.246
C 0.153 1.201 -0.029
C -0.017 0.683 1.206
C -0.002 1.602 2.395
B -0.228 -0.852 1.475
O -0.400 -1.225 2.776
O -0.249 -1.817 0.517
H 1.138 -0.734 -4.074
H 0.025 -1.931 -3.413
H -0.604 -0.494 -4.219
H 0.297 2.271 -0.144
H -0.932 1.519 2.956
H 0.139 2.641 2.097
H 0.796 1.324 3.083
H -0.519 -2.174 2.851
H -0.122 -1.456 -0.367

18
CC#C/C=C(/C)B(O)O conformer 2, 2.81 kcal/mol
C -0.299 -3.513 -1.208
C 0.163 -2.167 -0.888
C 0.546 -1.049 -0.624
C 1.037 0.258 -0.330
C 0.358 1.226 0.320
C 1.039 2.551 0.542
B -1.119 1.051 0.858
O -1.748 2.080 1.497
O -1.845 -0.085 0.729
H 0.286 -4.256 -0.670
H -1.345 -3.638 -0.934
H -0.200 -3.706 -2.275
H 2.048 0.455 -0.672
H 0.482 3.362 0.069
H 2.048 2.561 0.133
H 1.110 2.783 1.607
H -1.207 2.864 1.573
H -1.356 -0.776 0.271

18
CC#C/C=C(/C)B(O)O conformer 3, 5.72 kcal/mol
C 1.964 -0.182 3.238
C 1.508 0.194 1.906
C 1.081 0.463 0.807
C 0.637 0.842 -0.490
C -0.410 0.328 -1.169
C -0.711 0.876 -2.542
B -1.341 -0.809 -0.623
O -2.383 -1.290 -1.375
O -1.158 -1.358 0.605
H 1.948 0.675 3.910
H 1.321 -0.956 3.653
H 2.983 -0.565 3.205
H 1.220 1.630 -0.958
H -0.627 0.099 -3.306
H -0.026 1.678 -2.811
H -1.726 1.277 -2.596
H -2.467 -0.867 -2.229
H -1.816 -2.035 0.777

### O=S(=O)(N[C@@H]1C[C@@H]2OCN[C@@H]21)[C@@H]1CC[C@H]2CNCS[C@H]2OC1

1: O1-S2-N4-C5 9°; S2-N4-C5-C6 -173°; O1-S2-C12-C13 -177°; C14 on C15 equatorial; O21 on C20 axial | 0.00
2: O1-S2-N4-C5 32°; S2-N4-C5-C6 -123°; O1-S2-C12-C13 70°; C14 on C15 equatorial; O21 on C20 axial | 0.36
3: O1-S2-N4-C5 -142°; S2-N4-C5-C6 -123°; O1-S2-C12-C13 -170°; C14 on C15 axial; O21 on C20 equatorial; hydrogen bond N4-H···N10 2.21 Å | 1.02
4: O1-S2-N4-C5 148°; S2-N4-C5-C6 -148°; O1-S2-C12-C13 178°; C14 on C15 equatorial; O21 on C20 axial | 1.13
5: O1-S2-N4-C5 -133°; S2-N4-C5-C6 -170°; O1-S2-C12-C13 -49°; C14 on C15 equatorial; O21 on C20 axial | 2.24

### O=S(=O)(N[C@@H]1C[C@H]2OCN[C@@H]12)[C@@H]1CC[C@@H]2CNCS[C@H]2OC1

1: O1-S2-N4-C5 -150°; S2-N4-C5-C6 -81°; O1-S2-C12-C13 67°; C14 on C15 equatorial; O21 on C20 equatorial | 0.00
2: O1-S2-N4-C5 21°; S2-N4-C5-C6 -104°; O1-S2-C12-C13 178°; C14 on C15 equatorial; O21 on C20 equatorial | 0.35
3: O1-S2-N4-C5 -1°; S2-N4-C5-C6 -89°; O1-S2-C12-C13 63°; C14 on C15 equatorial; O21 on C20 equatorial | 3.04
4: O1-S2-N4-C5 -27°; S2-N4-C5-C6 173°; O1-S2-C12-C13 -59° | 3.42
5: O1-S2-N4-C5 152°; S2-N4-C5-C6 -175°; O1-S2-C12-C13 50° | 4.74